Reaction enthalpies from bond strengths, calculated (isolated molecules, 298.15 K, bond dissociation enthalpies in kJ/mol, machine-learned potential, ±3 kJ/mol)

CP(C)C1(S)CCC(F)(S)OC1(O)S(C)(=O)=O + ClCl -> Cl + CP(C)C1(S)C(Cl)CC(F)(S)OC1(O)S(C)(=O)=O
Broken: H-C in CP(C)C1(S)CCC(F)(S)OC1(O)S(C)(=O)=O 406, Cl-Cl in ClCl 242
Formed: H-Cl in Cl 431, C-Cl in CP(C)C1(S)C(Cl)CC(F)(S)OC1(O)S(C)(=O)=O 323
ΔH = 648 - 754 = -106 kJ/mol